Enthalpies of homolysis, computed (gas phase, 298.15 K, machine-learned potential, ±0.5 kcal/mol):

CCc1ccc(C)[nH]1

| bond | radicals formed | enthalpy of homolysis (kcal/mol) |
| --- | --- | --- |
| C-C | [CH3] (methyl radical) + [CH2]c1ccc(C)[nH]1 | 73.8 |
| C-C | [CH2]C (ethyl radical) + Cc1cc[c][nH]1 | 109.4 |
| C-C | CCc1cc[c][nH]1 + [CH3] (methyl radical) | 110.7 |
| C-H | [CH2]Cc1ccc(C)[nH]1 + [H] (hydrogen atom) | 101.0 |
| C-H | C[CH]c1ccc(C)[nH]1 + [H] (hydrogen atom) | 84.4 |
| C-H | CCc1[c]cc(C)[nH]1 + [H] (hydrogen atom) | 119.1 |
| C-H | CCc1c[c]c(C)[nH]1 + [H] (hydrogen atom) | 119.1 |
| C-H | [CH2]c1ccc(CC)[nH]1 + [H] (hydrogen atom) | 86.2 |
| N-H | CCC1=CC=C(C)[N]1 + [H] (hydrogen atom) | 88.2 |

CSc1ccc(F)[nH]1

| bond | radicals formed | enthalpy of homolysis (kcal/mol) |
| --- | --- | --- |
| C-S | [CH3] (methyl radical) + Fc1ccc([S])[nH]1 | 54.6 |
| C-S | C[S] + Fc1cc[c][nH]1 | 92.2 |
| C-F | CSc1cc[c][nH]1 + [F] (fluorine atom) | 125.9 |
| C-H | [CH2]Sc1ccc(F)[nH]1 + [H] (hydrogen atom) | 92.5 |
| C-H | CSc1[c]cc(F)[nH]1 + [H] (hydrogen atom) | 119.7 |
| C-H | CSc1c[c]c(F)[nH]1 + [H] (hydrogen atom) | 121.1 |
| N-H | CSC1=CC=C(F)[N]1 + [H] (hydrogen atom) | 76.7 |